Geometry and vibrations, calculated (gas phase, Å, at the energy minimum)

**COc1nnc(O[C@](Br)(NCCO)[Si@](C)(CO)COCCCl)s1, C11H21BrClN3O5SSi**

44
COc1nnc(O[C@](Br)(NCCO)[Si@](C)(CO)COCCCl)s1 C11H21BrClN3O5SSi
H 4.7762 -2.2069 3.1277
Br -1.9008 0.1602 -3.1954
H -3.4531 -1.0102 0.8835
H -2.9791 2.9436 -0.6516
C 2.6796 -1.3674 0.8722
H -0.0251 -3.9003 0.6530
H 1.7190 3.8365 -2.1279
H 4.5407 -0.5439 2.5093
N 1.3247 0.2972 0.3243
C 4.0641 -1.4965 2.7258
H 2.2969 1.8479 -0.9430
C -0.7235 -3.8115 1.4797
H 0.2039 2.6072 -3.7221
C -0.7330 0.7028 -1.5528
H 3.2363 -1.3408 3.4136
O -0.4008 2.4555 1.2189
C -1.2691 1.3446 1.4774
H -3.8327 1.6960 -1.5727
H -0.5027 2.6938 -1.3839
H -2.4772 -3.6413 0.2918
C -2.6723 -1.0237 0.1089
Cl 0.1401 -2.9708 2.7960
C 1.0404 -0.5579 -0.6020
N -0.0510 1.8745 -1.7602
N 2.2832 -0.1867 1.2064
S 1.9366 -2.0425 -0.5474
C -1.9545 -3.0550 1.0590
H 0.4121 2.0425 0.8947
C 0.7711 2.0890 -2.9436
H -2.0681 1.7116 2.1268
H -0.7502 0.5515 2.0200
C -3.3792 1.9287 -0.6127
H -3.1185 -1.4451 -0.7981
H -4.1553 1.9225 0.1554
O 2.8396 2.1497 -1.6811
H 2.6005 3.0768 -3.4548
H 1.0615 1.1136 -3.3280
Si -2.0402 0.7319 -0.1269
H -2.6307 -2.9202 1.9105
O 3.5810 -2.0946 1.5131
O -1.5655 -1.8068 0.5428
O 0.1552 -0.4311 -1.5918
C 2.0103 2.8731 -2.5630
H -0.9903 -4.7976 1.8483

Harmonic vibrations (cm^-1): 18, 29, 34, 42, 46, 58, 72, 77, 81, 91, 102, 109, 112, 124, 137, 142, 148, 156, 162, 168, 183, 186, 212, 225, 237, 238, 268, 270, 285, 303, 315, 356, 396, 419, 422, 447, 452, 495, 508, 517, 554, 601, 609, 617, 648, 655, 696, 702, 722, 742, 768, 769, 781, 816, 823, 845, 850, 862, 880, 898, 995, 1006, 1026, 1035, 1041, 1053, 1084, 1114, 1118, 1151, 1167, 1177, 1184, 1225, 1226, 1233, 1245, 1258, 1270, 1281, 1291, 1297, 1302, 1311, 1316, 1334, 1386, 1392, 1425, 1435, 1437, 1461, 1465, 1466, 1470, 1476, 1481, 1493, 1493, 1507, 1510, 1512, 1535, 1542, 1608, 2963, 2980, 2995, 3023, 3026, 3028, 3030, 3033, 3062, 3077, 3097, 3101, 3102, 3124, 3146, 3147, 3162, 3185, 3585, 3692, 3751
Zero-point energy: 212.5 kcal/mol
Entropy at 298.15 K (vibrations below 60 cm^-1 counted as 60): 774.8 J/(mol K)
Rotational constants (GHz): 0.228, 0.146, 0.117

**COc1nnc(Oc2ncn[nH]2)nc1[P@](C)CB(O)O, C8H12BN6O4P**

32
COc1nnc(Oc2ncn[nH]2)nc1[P@](C)CB(O)O C8H12BN6O4P
C 1.2229 2.4514 -1.9469
O 1.1523 -0.6261 -2.4186
H 2.4568 3.5692 0.6415
N -0.0765 -1.8040 -0.8854
C 1.0566 0.2036 -0.2184
O -0.5463 -1.0620 2.5373
H -0.3585 -1.5815 -3.4703
H -0.1103 4.5298 -0.9177
C -0.1461 -1.0062 1.2456
N 0.6288 0.0706 1.0135
H -2.0360 1.8761 -1.4123
H 1.1932 -1.2951 -4.3123
H 0.8917 2.8043 1.0343
N -1.8528 -3.0840 2.3478
H 1.0491 -2.5902 -3.0889
C 1.9433 2.6236 0.8179
C -2.4855 -3.1690 4.3262
O -1.1530 1.6492 -1.7145
O -0.7656 3.8392 -1.0085
P 2.2066 1.5611 -0.6489
H 1.3024 1.8526 -2.8531
C 0.6828 -0.7871 -1.1803
N -0.5166 -1.9223 0.3917
H -2.9700 -3.5006 5.2269
C -1.3452 -2.0402 3.0176
N -1.7156 -2.0473 4.2738
H -1.7136 -3.2970 1.3742
C 0.7250 -1.5949 -3.3821
N -2.6040 -3.8339 3.1940
B -0.2799 2.6830 -1.5502
H 1.7692 3.3817 -2.1184
H 2.3946 2.1461 1.6844

Harmonic vibrations (cm^-1): 23, 24, 39, 48, 63, 99, 104, 108, 128, 138, 168, 192, 209, 212, 220, 260, 288, 317, 332, 348, 365, 404, 435, 438, 475, 517, 557, 569, 623, 626, 632, 679, 690, 709, 715, 739, 750, 763, 774, 807, 823, 840, 900, 906, 918, 962, 974, 1008, 1038, 1048, 1066, 1090, 1108, 1149, 1158, 1178, 1184, 1227, 1233, 1284, 1306, 1332, 1358, 1359, 1409, 1411, 1425, 1439, 1443, 1465, 1471, 1495, 1497, 1507, 1542, 1576, 1587, 1599, 3038, 3051, 3062, 3121, 3127, 3145, 3146, 3180, 3276, 3633, 3843, 3899
Zero-point energy: 146.4 kcal/mol
Entropy at 298.15 K (vibrations below 60 cm^-1 counted as 60): 605.7 J/(mol K)
Rotational constants (GHz): 0.549, 0.179, 0.159